## Computed tautomers (gas phase, 298.15 K, ±1.7 kJ/mol)

| tautomer A | tautomer B | ΔH (A to B) (kJ/mol) | ΔG (A to B) (kJ/mol) |
| --- | --- | --- | --- |
| COCCC(=O)C(C)=O | C=C(O)C(O)=CCOC | 66 | 69 |
| COCCC(=O)C(C)=O | C=C(O)C(=O)CCOC | 19 | 22 |
| COCCC(=O)C(C)=O | COCC=C(O)C(C)=O | 11 | 12 |